Computed geometry of NC(=O)[C@H]1C[C@H]2CCC[C@H]2[C@H](N)CS1, C10H18N2OS (isolated molecules, Å, at the energy minimum)

Rotational constants (GHz): 0.959, 0.434, 0.314

32
NC(=O)[C@H]1C[C@H]2CCC[C@H]2[C@H](N)CS1 C10H18N2OS
H -1.957 -3.521 2.003
H 1.258 2.016 -2.568
H -1.115 -1.568 -1.544
H 1.204 3.879 -0.672
C -0.115 -1.851 -1.213
H -2.058 -3.351 3.724
N 1.345 -0.748 -2.765
S -0.188 -2.578 0.431
C 0.861 -0.683 -1.381
H -0.562 2.994 1.149
C -0.150 0.058 1.395
C 0.197 0.676 -1.183
H 2.138 1.638 -1.081
C -1.266 -1.746 2.776
N -1.914 -2.939 2.820
O -1.004 -1.107 3.775
H 0.911 -0.180 1.492
C 0.530 3.029 -0.765
H -0.619 0.714 -1.910
C 1.146 1.845 -1.498
C 0.151 2.408 0.571
H -1.936 -1.035 0.897
H -0.364 3.366 -1.294
H 1.051 2.295 1.182
H 1.979 0.017 -2.955
H 1.671 -0.800 -0.650
H 1.872 -1.601 -2.905
C -0.399 1.009 0.227
H -0.429 0.581 2.311
H -1.483 1.092 0.111
C -0.964 -1.228 1.363
H 0.207 -2.681 -1.844